Torsional energies, calculated (isolated molecules, the rest relaxed at each angle, atoms numbered as in the SMILES, hydrogens last, ±0.4 kJ/mol)

**NN1C=CCC1**

{"h7_n1_n2_c3_angle_degrees": 0, "energy_kj_per_mol": 35.0}
{"h7_n1_n2_c3_angle_degrees": 30, "energy_kj_per_mol": 21.3}
{"h7_n1_n2_c3_angle_degrees": 60, "energy_kj_per_mol": 5.4}
{"h7_n1_n2_c3_angle_degrees": 90, "energy_kj_per_mol": 0.0}
{"h7_n1_n2_c3_angle_degrees": 120, "energy_kj_per_mol": 8.5}
{"h7_n1_n2_c3_angle_degrees": 150, "energy_kj_per_mol": 15.9}
{"h7_n1_n2_c3_angle_degrees": 180, "energy_kj_per_mol": 17.7}
{"h7_n1_n2_c3_angle_degrees": 210, "energy_kj_per_mol": 15.9}
{"h7_n1_n2_c3_angle_degrees": 240, "energy_kj_per_mol": 8.5}
{"h7_n1_n2_c3_angle_degrees": 270, "energy_kj_per_mol": 0.0}
{"h7_n1_n2_c3_angle_degrees": 300, "energy_kj_per_mol": 5.4}
{"h7_n1_n2_c3_angle_degrees": 330, "energy_kj_per_mol": 21.3}

**CC(C)(C)/C=C/Cl**

{"c1_c2_c5_c6_angle_degrees": 0, "energy_kj_per_mol": 0.0}
{"c1_c2_c5_c6_angle_degrees": 30, "energy_kj_per_mol": 4.6}
{"c1_c2_c5_c6_angle_degrees": 60, "energy_kj_per_mol": 9.5}
{"c1_c2_c5_c6_angle_degrees": 90, "energy_kj_per_mol": 4.9}
{"c1_c2_c5_c6_angle_degrees": 120, "energy_kj_per_mol": 0.0}
{"c1_c2_c5_c6_angle_degrees": 150, "energy_kj_per_mol": 4.5}
{"c1_c2_c5_c6_angle_degrees": 180, "energy_kj_per_mol": 9.5}
{"c1_c2_c5_c6_angle_degrees": 210, "energy_kj_per_mol": 4.5}
{"c1_c2_c5_c6_angle_degrees": 240, "energy_kj_per_mol": 0.0}
{"c1_c2_c5_c6_angle_degrees": 270, "energy_kj_per_mol": 4.9}
{"c1_c2_c5_c6_angle_degrees": 300, "energy_kj_per_mol": 9.5}
{"c1_c2_c5_c6_angle_degrees": 330, "energy_kj_per_mol": 4.6}

**N#CCCc1cccs1**

{"c3_c4_c5_c6_angle_degrees": 0, "energy_kj_per_mol": 3.4}
{"c3_c4_c5_c6_angle_degrees": 30, "energy_kj_per_mol": 3.9}
{"c3_c4_c5_c6_angle_degrees": 60, "energy_kj_per_mol": 2.6}
{"c3_c4_c5_c6_angle_degrees": 90, "energy_kj_per_mol": 0.3}
{"c3_c4_c5_c6_angle_degrees": 120, "energy_kj_per_mol": 0.4}
{"c3_c4_c5_c6_angle_degrees": 150, "energy_kj_per_mol": 3.4}
{"c3_c4_c5_c6_angle_degrees": 180, "energy_kj_per_mol": 6.5}
{"c3_c4_c5_c6_angle_degrees": 210, "energy_kj_per_mol": 3.4}
{"c3_c4_c5_c6_angle_degrees": 240, "energy_kj_per_mol": 0.4}
{"c3_c4_c5_c6_angle_degrees": 270, "energy_kj_per_mol": 0.3}
{"c3_c4_c5_c6_angle_degrees": 300, "energy_kj_per_mol": 2.6}
{"c3_c4_c5_c6_angle_degrees": 330, "energy_kj_per_mol": 3.9}

**[SiH3][C@@H]1N[C@@H]1c1ccccc1**

{"n3_c4_c5_c6_angle_degrees": 0, "energy_kj_per_mol": 2.5}
{"n3_c4_c5_c6_angle_degrees": 30, "energy_kj_per_mol": 0.0}
{"n3_c4_c5_c6_angle_degrees": 60, "energy_kj_per_mol": 2.7}
{"n3_c4_c5_c6_angle_degrees": 90, "energy_kj_per_mol": 10.6}
{"n3_c4_c5_c6_angle_degrees": 120, "energy_kj_per_mol": 11.1}
{"n3_c4_c5_c6_angle_degrees": 150, "energy_kj_per_mol": 4.3}
{"n3_c4_c5_c6_angle_degrees": 180, "energy_kj_per_mol": 2.4}
{"n3_c4_c5_c6_angle_degrees": 210, "energy_kj_per_mol": 0.0}
{"n3_c4_c5_c6_angle_degrees": 240, "energy_kj_per_mol": 3.0}
{"n3_c4_c5_c6_angle_degrees": 270, "energy_kj_per_mol": 10.8}
{"n3_c4_c5_c6_angle_degrees": 300, "energy_kj_per_mol": 11.6}
{"n3_c4_c5_c6_angle_degrees": 330, "energy_kj_per_mol": 4.3}